Computed conformers (gas phase, atoms numbered as in the SMILES, hydrogens last, machine-learned potential, ±0.4 kJ/mol)

C=Cc1nc2ccc(N(C)C)cc2[nH]1

| conformer | shape | relative energy (kJ/mol) |
| --- | --- | --- |
| 1 | C1-C2-C3-N4 179°; C7-C8-N9-C10 -29° | 0.0 |
| 2 | C1-C2-C3-N4 179°; C7-C8-N9-C10 -3° | 2.9 |
| 3 | C1-C2-C3-N4 -1°; C7-C8-N9-C10 -6° | 5.4 |

C=Cc1nc2ccc(OC(C)=O)cc2[nH]1

| conformer | shape | relative energy (kJ/mol) |
| --- | --- | --- |
| 1 | C1-C2-C3-N4 179°; C7-C8-O9-C10 -131°; C8-O9-C10-C11 179° | 0.0 |
| 2 | C1-C2-C3-N4 179°; C7-C8-O9-C10 -71°; C8-O9-C10-C11 180° | 1.1 |
| 3 | C1-C2-C3-N4 0°; C7-C8-O9-C10 -131°; C8-O9-C10-C11 179° | 1.7 |
| 4 | C1-C2-C3-N4 0°; C7-C8-O9-C10 67°; C8-O9-C10-C11 -179° | 2.8 |

C=Cc1nc2ccc(OC)cc2[nH]1

| conformer | shape | relative energy (kJ/mol) |
| --- | --- | --- |
| 1 | C1-C2-C3-N4 -180°; C7-C8-O9-C10 -180° | 0.0 |
| 2 | C1-C2-C3-N4 -180°; C7-C8-O9-C10 0° | 2.0 |
| 3 | C1-C2-C3-N4 0°; C7-C8-O9-C10 -180° | 2.3 |
| 4 | C1-C2-C3-N4 0°; C7-C8-O9-C10 0° | 4.4 |

C=Cc1nc2ccc(S)cc2[nH]1

| conformer | shape | relative energy (kJ/mol) |
| --- | --- | --- |
| 1 | C1-C2-C3-N4 -179°; C7-C8-S9-H18 35° | 0.0 |
| 2 | C1-C2-C3-N4 -180°; C7-C8-S9-H18 -131° | 1.5 |
| 3 | C1-C2-C3-N4 -1°; C7-C8-S9-H18 36° | 1.6 |
| 4 | C1-C2-C3-N4 0°; C7-C8-S9-H18 128° | 3.1 |

C=Cc1nc2ccc([N+](=O)[O-])cc2[nH]1

| conformer | shape | relative energy (kJ/mol) |
| --- | --- | --- |
| 1 | C1-C2-C3-N4 179°; C7-C8-N9-O10 0° | 0.0 |
| 2 | C1-C2-C3-N4 0°; C7-C8-N9-O10 -179° | 0.6 |

CC(=O)Nc1ccc2nc(C(=O)O)[nH]c2c1

| conformer | shape | relative energy (kJ/mol) |
| --- | --- | --- |
| 1 | C1-C2-N4-C5 177°; C2-N4-C5-C6 -178°; N9-C10-C11-O12 -180°; C10-C11-O13-H23 0°; hydrogen bond O13-H···N9 2.15 Å | 0.0 |
| 2 | C1-C2-N4-C5 178°; C2-N4-C5-C6 2°; N9-C10-C11-O12 -180°; C10-C11-O13-H23 0°; hydrogen bond O13-H···N9 2.16 Å | 7.8 |
| 3 | C1-C2-N4-C5 -178°; C2-N4-C5-C6 179°; N9-C10-C11-O12 -180°; C10-C11-O13-H23 -180° | 10.8 |
| 4 | C1-C2-N4-C5 178°; C2-N4-C5-C6 -179°; N9-C10-C11-O12 1°; C10-C11-O13-H23 180° | 18.9 |
| 5 | C1-C2-N4-C5 178°; C2-N4-C5-C6 1°; N9-C10-C11-O12 180°; C10-C11-O13-H23 180° | 19.1 |